## Vibrations, computed (gas phase, harmonic)

### C#CC=C=Cc1ccc(C(F)(F)F)cc1, C12H7F3

Vibrational wavenumbers, cm⁻¹: 9, 31, 41, 79, 110, 155, 180, 244, 284, 310, 326, 374, 406, 413, 445, 480, 527, 584, 603, 610, 628, 642, 662, 671, 737, 768, 782, 840, 853, 861, 896, 950, 978, 994, 1036, 1089, 1116, 1132, 1176, 1203, 1206, 1223, 1292, 1333, 1344, 1359, 1418, 1465, 1559, 1627, 1666, 2001, 2165, 3147, 3148, 3185, 3187, 3209, 3215, 3461
Zero-point energy: 397 kJ/mol
Entropy at 298.15 K (vibrations below 60 cm^-1 counted as 60): 486.1 J/(mol K)
Rotational constants (GHz): 1.625, 0.225, 0.209

### NCCNC(=O)[C@@H](N)Cc1ccccc1, C11H17N3O

Vibrational wavenumbers, cm⁻¹: 34, 43, 65, 76, 85, 111, 144, 196, 211, 235, 258, 263, 299, 367, 377, 412, 424, 488, 511, 526, 588, 628, 629, 687, 712, 753, 772, 800, 835, 859, 878, 898, 915, 922, 936, 957, 984, 989, 1006, 1019, 1051, 1079, 1089, 1113, 1121, 1146, 1172, 1182, 1198, 1202, 1220, 1238, 1274, 1304, 1330, 1339, 1356, 1364, 1383, 1395, 1403, 1424, 1476, 1482, 1490, 1504, 1533, 1569, 1630, 1652, 1659, 1662, 1736, 3008, 3021, 3040, 3066, 3086, 3110, 3131, 3174, 3178, 3187, 3195, 3205, 3499, 3502, 3582, 3587, 3595
Zero-point energy: 729 kJ/mol
Entropy at 298.15 K (vibrations below 60 cm^-1 counted as 60): 512.2 J/(mol K)
Rotational constants (GHz): 0.729, 0.585, 0.427